Computed bonds broken and formed (isolated molecules, 298.15 K, bond dissociation enthalpies in kJ/mol, ±2 kJ/mol)

NCCC(=O)c1cccc(O)c1 + O -> OO + NCCC(=O)c1ccccc1: ΔH 282 kJ/mol
  broken: O-C in NCCC(=O)c1cccc(O)c1 468, O-H in O 496
  formed: O-O in OO 210, C-H in NCCC(=O)c1ccccc1 472